**Calculated vibrations of O=C(CCl)[C@@H]1CC[C@H]2CC[C@@H]([N+](=O)[O-])[C@@H]2CC1, C12H18ClNO3 (gas phase, harmonic)**

Vibrational wavenumbers, cm⁻¹: 20, 36, 43, 47, 76, 94, 128, 149, 196, 209, 246, 283, 310, 316, 337, 376, 391, 427, 456, 470, 525, 532, 568, 642, 660, 686, 716, 737, 806, 816, 831, 846, 896, 902, 913, 935, 948, 974, 979, 1025, 1039, 1066, 1084, 1089, 1094, 1120, 1135, 1152, 1172, 1192, 1200, 1212, 1225, 1249, 1268, 1280, 1282, 1290, 1307, 1316, 1338, 1346, 1351, 1360, 1365, 1382, 1392, 1402, 1404, 1409, 1418, 1422, 1461, 1482, 1487, 1494, 1496, 1503, 1507, 1606, 1761, 3007, 3013, 3017, 3026, 3038, 3043, 3044, 3056, 3063, 3066, 3071, 3082, 3084, 3097, 3107, 3124, 3137, 3168
Zero-point energy: 777.3 kJ/mol
Entropy at 298.15 K (vibrations below 60 cm^-1 counted as 60): 540.5 J/(mol K)
Rotational constants (GHz): 0.751, 0.236, 0.205